Computed enthalpies of isomers (isolated molecules, 298.15 K):

C7H13NO (±0.4 kcal/mol):

| isomer | enthalpy above the lowest of these (kcal/mol) |
| --- | --- |
| O[C@@H]1CCN(C2CC2)C1 | 35.1 |
| CC(C)/C=C/CC(N)=O | 0.0 |
| C=C[C@@H]1CO[C@H](CN)C1 | 27.7 |
| C/C=C/[C@@H](C=O)N(C)C | 36.5 |
| C=CC[C@@H](C)CC(N)=O | 1.7 |
| C/N=C(/COC)C1CC1 | 52.8 |
| CC(=O)/C=C/CN(C)C | 28.6 |
| C#CC[C@@H](O)CN(C)C | 56.0 |

C12H20ClNO (±0.7 kcal/mol):

| isomer | enthalpy above the lowest of these (kcal/mol) |
| --- | --- |
| CC(C)[C@@]12C[C@@H]3NC[C@]3(Cl)[C@@H]1CCCO2 | 17.1 |
| C=C(CCl)[C@@H]1CC[C@@]2(N)C[C@H](O)C[C@@H]2C1 | 0.0 |

C8H11NO3 (±0.5 kcal/mol):

| isomer | enthalpy above the lowest of these (kcal/mol) |
| --- | --- |
| C=C[C@@H](CO)OC(=O)CCC#N | 35.9 |
| CC(C)[C@@H]1C(=O)NC(=O)[C@H]1C=O | 0.0 |

C12H11N3S (±0.7 kcal/mol):

| isomer | enthalpy above the lowest of these (kcal/mol) |
| --- | --- |
| C(=N\c1cccc2nccnc12)/[C@@H]1CCS1 | 30.3 |
| S=C(Nc1ccccc1)Nc1ccncc1 | 2.4 |
| c1cc(CCc2ccns2)c2cn[nH]c2c1 | 11.4 |
| c1ccc2c(c1)CC[C@@H]2Sc1ncncn1 | 0.0 |
| N#C[C@@](N)(Cc1ccncc1)c1cccs1 | 15.4 |

C11H9F4NO (±0.7 kcal/mol):

| isomer | enthalpy above the lowest of these (kcal/mol) |
| --- | --- |
| O=C1N[C@@H](c2ccc(C(F)(F)F)cc2)[C@@H]1CF | 0.0 |
| O=C(CCF)/N=C/c1ccc(C(F)(F)F)cc1 | 1.0 |
| O=C(Cc1ccc(C(F)(F)F)cc1)/N=C/CF | 6.6 |
| N#C[C@@](O)(CF)Cc1ccc(C(F)(F)F)cc1 | 3.5 |

C7H12NO2P (±0.2 kcal/mol):

| isomer | enthalpy above the lowest of these (kcal/mol) |
| --- | --- |
| CP(C)/C=C\[C@@H](C=O)C(N)=O | 0.0 |
| CP(C)/C=C/[C@@H](C=O)C(N)=O | 0.4 |

C9H11F3O3 (±0.2 kcal/mol):

| isomer | enthalpy above the lowest of these (kcal/mol) |
| --- | --- |
| O=C(/C=C/C1CCC1)OCOC(F)(F)F | 0.0 |
| O=C(/C=C\C1CCC1)OCOC(F)(F)F | 1.8 |

C7H11ClO2 (±0.2 kcal/mol):

| isomer | enthalpy above the lowest of these (kcal/mol) |
| --- | --- |
| CO[C@@H]1C[C@H](Cl)CCC1=O | 1.0 |
| CO[C@@H]1C[C@@H](Cl)CCC1=O | 0.0 |